# Enthalpies of isomers, computed (isolated molecules, 298.15 K)

## C11H15NO (±0.02 eV)

isomer: ΔH relative to the lowest isomer listed (eV)
- NC[C@@H]1C[C@@H]1[C@@H](O)c1ccccc1: 0.906
- c1cc(COC2CCCC2)ccn1: 0.538
- c1ccc(O[C@@H]2CCCNC2)cc1: 0.368
- CC(C)c1ccccc1C(=O)CN: 0.000

## C15H23NO3S (±0.013 eV)

- CSc1coc(CCCC2C[C@@H]3COCOC[C@H]3C2)n1: 0.118
- CSc1coc(CCC[C@H]2C[C@H]3COCOC[C@H]3C2)n1: 0.019
- CSc1coc(CCC[C@@H]2C[C@H]3COCOC[C@H]3C2)n1: 0.000

## C16H23N3O3S (±0.04 eV)

- O=[N+]([O-])[C@@H]1CSCC[C@H]2CNCO[C@@]21CCCc1cccnc1: 4.151
- CCO[C@@]1([N+](=O)[O-])CNC[C@@H](CCc2nccc3c2SCC3)C1: 3.628
- NN[C@@H]1SCC[C@@H]2OCCCC[C@@H](OC(=O)c3ccccn3)[C@@H]21: 2.175
- C=C[C@@H](CO)c1nc2c(n1CO)[C@@H]1[C@@H](C(N)=O)CS[C@@H]1CCC2: 0.662
- CCO[C@@H]1CC[C@@]2(C(=O)Nc3ccc(C(N)=O)[nH]3)CCSC[C@@H]12: 0.000

## C9H10BrCl (±0.02 eV)

- Cl[C@@H](Br)CCc1ccccc1: 0.156
- Clc1ccc(CCCBr)cc1: 0.041
- ClC[C@@H](Br)Cc1ccccc1: 0.026
- CC[C@@H](Br)c1ccc(Cl)cc1: 0.020
- Cc1ccc([C@@H](Br)CCl)cc1: 0.000

## C13H12FN7O2S (±0.015 eV)

- CNc1nc(C#N)c(C(=O)Nc2nncs2)c2c1C[C@@H](NO)[C@H]2F: 0.008
- CNc1nc(C#N)c(C(=O)Nc2nncs2)c2c1C[C@@H](NO)[C@@H]2F: 0.000

## C13H19N2O4PS (±0.04 eV)

- COC(=O)[C@@H]1CC[C@H]([P@@](C)CCC(=O)c2cnno2)CS1: 1.947
- CCO[C@@H](C(C)=O)[P@](C)[C@@H]1C[C@H](C(=O)O)c2[nH]cnc2S1: 0.000

## C2H6O2Si (±0.007 eV)

- O[C@@H]1O[C@@H]1[SiH3]: 0.018
- O[C@@H]1O[C@H]1[SiH3]: 0.000

## C9H8N2 (±0.02 eV)

- C#CCc1ccc(CC#N)[nH]1: 1.649
- CC#Cc1ccc(CC#N)[nH]1: 1.368
- N#C/C=N\Cc1ccccc1: 0.591
- C=Cc1cccnc1CC#N: 0.366
- c1ccn(-c2ccncc2)c1: 0.016
- N#C/C=C/c1cccc(N)c1: 0.000